Reaction thermochemistry, computed (isolated molecules, 298.15 K, from a machine-learned potential, ±0.05 eV)

reaction	type	heat of reaction (eV)
CC(=O)c1cc(C#N)ccc1N=Cc1oncc1C(F)C(N)=O + chlorine (ClCl) ⇌ CC(=O)c1cc(C#N)ccc1N=Cc1onc(Cl)c1C(F)C(N)=O + hydrogen chloride (Cl)	chlorination of the aromatic ring	-1.141
CC(=O)c1cc(C#N)ccc1N=Cc1oncc1C(F)C(N)=O + water (O) ⇌ CC(O)(O)c1cc(C#N)ccc1N=Cc1oncc1C(F)C(N)=O	hydration of the carbonyl group	-0.234
CC(=O)c1cc(C#N)ccc1N=Cc1oncc1C(F)C(N)=O + hydroxylamine (NO) ⇌ CC(=NO)c1cc(C#N)ccc1N=Cc1oncc1C(F)C(N)=O + water (O)	oxime formation	-0.540
CC(=O)c1cc(C#N)ccc1N=Cc1oncc1C(F)C(N)=O + chlorine (ClCl) ⇌ CC(=O)c1cc(C#N)ccc1N=Cc1oncc1C(F)(Cl)C(N)=O + hydrogen chloride (Cl)	chlorination of a saturated carbon	-1.126
CC(=O)c1cc(C#N)ccc1N=Cc1oncc1C(F)C(N)=O + hydrogen ([H][H]) ⇌ CC(O)c1cc(C#N)ccc1N=Cc1oncc1C(F)C(N)=O	hydrogenation of the C=O bond	-0.733
CC(=O)c1cc(C#N)ccc1N=Cc1oncc1C(F)C(N)=O + hydrogen ([H][H]) ⇌ CC(=O)c1cc(C#N)ccc1NCc1oncc1C(F)C(N)=O	hydrogenation of the C=N bond	-1.343
CC(=O)c1cc(C#N)ccc1N=Cc1oncc1C(F)C(N)=O + nitric acid (O[N+](=O)[O-]) ⇌ CC(=O)c1cc(C#N)cc([N+](=O)[O-])c1N=Cc1oncc1C(F)C(N)=O + water (O)	nitration of the aromatic ring with nitric acid	-0.948
CC(=O)c1cc(C#N)ccc1N=Cc1oncc1C(F)C(N)=O + nitric acid (O[N+](=O)[O-]) ⇌ CC(=O)c1cc(C#N)c([N+](=O)[O-])cc1N=Cc1oncc1C(F)C(N)=O + water (O)	nitration of the aromatic ring with nitric acid	-0.949